Bond lengths and angles of O=C(O)CCCCCO, computed (isolated molecules, atoms numbered as in the SMILES, hydrogens last):

{"bond": "O1=C2", "length_angstrom": 1.207}
{"bond": "C2-O3", "length_angstrom": 1.345}
{"bond": "C2-C4", "length_angstrom": 1.502}
{"bond": "C4-C5", "length_angstrom": 1.525}
{"bond": "C5-C6", "length_angstrom": 1.530}
{"bond": "C6-C7", "length_angstrom": 1.528}
{"bond": "C7-C8", "length_angstrom": 1.522}
{"bond": "C8-O9", "length_angstrom": 1.414}

{"angle": "O1-C2-O3", "value_degrees": 121.5}
{"angle": "O1-C2-C4", "value_degrees": 127.0}
{"angle": "O3-C2-C4", "value_degrees": 111.4}
{"angle": "C2-C4-C5", "value_degrees": 115.6}
{"angle": "C4-C5-C6", "value_degrees": 114.1}
{"angle": "C5-C6-C7", "value_degrees": 116.7}
{"angle": "C6-C7-C8", "value_degrees": 114.6}
{"angle": "C7-C8-O9", "value_degrees": 114.6}